## Effects of one substituent (computed, gas phase, 298.15 K, ±0.02 eV)

### Bond dissociation enthalpy

substituent,molecule,product,bond dissociation enthalpy (eV)
vinyl,C=CCOC(=O)C(O)C(N)=O,C=C[CH]OC(=O)C(O)C(N)=O + [H],3.656
phenyl,NC(=O)C(O)C(=O)OCc1ccccc1,NC(=O)C(O)C(=O)O[CH]c1ccccc1 + [H],3.791
ethynyl,C#CCOC(=O)C(O)C(N)=O,C#C[CH]OC(=O)C(O)C(N)=O + [H],3.831
cyano,N#CCOC(=O)C(O)C(N)=O,N#C[CH]OC(=O)C(O)C(N)=O + [H],3.987
formyl,NC(=O)C(O)C(=O)OCC=O,NC(=O)C(O)C(=O)O[CH]C=O + [H],4.014
methoxycarbonyl,COC(=O)COC(=O)C(O)C(N)=O,COC(=O)[CH]OC(=O)C(O)C(N)=O + [H],4.094
acetyl,CC(=O)COC(=O)C(O)C(N)=O,CC(=O)[CH]OC(=O)C(O)C(N)=O + [H],4.094
carboxy,NC(=O)C(O)C(=O)OCC(=O)O,NC(=O)C(O)C(=O)O[CH]C(=O)O + [H],4.105
methylthio,CSCOC(=O)C(O)C(N)=O,CS[CH]OC(=O)C(O)C(N)=O + [H],4.149
dimethylamino,CN(C)COC(=O)C(O)C(N)=O,CN(C)[CH]OC(=O)C(O)C(N)=O + [H],4.167
cyclopropyl,NC(=O)C(O)C(=O)OCC1CC1,NC(=O)C(O)C(=O)O[CH]C1CC1 + [H],4.175
carbamoyl,NC(=O)COC(=O)C(O)C(N)=O,NC(=O)[CH]OC(=O)C(O)C(N)=O + [H],4.185
mercapto,NC(=O)C(O)C(=O)OCS,NC(=O)C(O)C(=O)O[CH]S + [H],4.201
amino,NCOC(=O)C(O)C(N)=O,N[CH]OC(=O)C(O)C(N)=O + [H],4.218
hydroxy,NC(=O)C(O)C(=O)OCO,NC(=O)C(O)C(=O)O[CH]O + [H],4.266
methyl,CCOC(=O)C(O)C(N)=O,C[CH]OC(=O)C(O)C(N)=O + [H],4.281
benzyl,NC(=O)C(O)C(=O)OCCc1ccccc1,NC(=O)C(O)C(=O)O[CH]Cc1ccccc1 + [H],4.281
methoxy,COCOC(=O)C(O)C(N)=O,CO[CH]OC(=O)C(O)C(N)=O + [H],4.295
ethyl,CCCOC(=O)C(O)C(N)=O,CC[CH]OC(=O)C(O)C(N)=O + [H],4.299
isopropyl,CC(C)COC(=O)C(O)C(N)=O,CC(C)[CH]OC(=O)C(O)C(N)=O + [H],4.306
tert-butyl,CC(C)(C)COC(=O)C(O)C(N)=O,CC(C)(C)[CH]OC(=O)C(O)C(N)=O + [H],4.321
aminomethyl,NCCOC(=O)C(O)C(N)=O,NC[CH]OC(=O)C(O)C(N)=O + [H],4.325
nitro,NC(=O)C(O)C(=O)OC[N+](=O)[O-],NC(=O)C(O)C(=O)O[CH][N+](=O)[O-] + [H],4.337
bromo,NC(=O)C(O)C(=O)OCBr,NC(=O)C(O)C(=O)O[CH]Br + [H],4.344
chloro,NC(=O)C(O)C(=O)OCCl,NC(=O)C(O)C(=O)O[CH]Cl + [H],4.345
acetamido,CC(=O)NCOC(=O)C(O)C(N)=O,CC(=O)N[CH]OC(=O)C(O)C(N)=O + [H],4.351
trifluoromethyl,NC(=O)C(O)C(=O)OCC(F)(F)F,NC(=O)C(O)C(=O)O[CH]C(F)(F)F + [H],4.365
H,COC(=O)C(O)C(N)=O,[CH2]OC(=O)C(O)C(N)=O + [H],4.374
hydroxymethyl,NC(=O)C(O)C(=O)OCCO,NC(=O)C(O)C(=O)O[CH]CO + [H],4.379
methylsulfonyl,CS(=O)(=O)COC(=O)C(O)C(N)=O,CS(=O)(=O)[CH]OC(=O)C(O)C(N)=O + [H],4.407
acetoxy,CC(=O)OCOC(=O)C(O)C(N)=O,CC(=O)O[CH]OC(=O)C(O)C(N)=O + [H],4.417
fluoro,NC(=O)C(O)C(=O)OCF,NC(=O)C(O)C(=O)O[CH]F + [H],4.472

substituent,molecule,product,bond dissociation enthalpy (eV)
dimethylamino,CN(C)c1ccc(CF)cc1,CN(C)c1[c]cc(CF)cc1 + [H],4.785
H,FCc1ccccc1,FCc1c[c]ccc1 + [H],4.886
amino,Nc1ccc(CF)cc1,Nc1[c]cc(CF)cc1 + [H],4.916
cyano,N#Cc1ccc(CF)cc1,N#Cc1[c]cc(CF)cc1 + [H],4.968
fluoro,FCc1ccc(F)cc1,FCc1c[c]c(F)cc1 + [H],4.997
nitro,O=[N+]([O-])c1ccc(CF)cc1,O=[N+]([O-])c1[c]cc(CF)cc1 + [H],5.013

### Proton affinity

substituent,molecule,product,proton affinity (eV)
cyano,CP(C)CN(C=O)CC#N,CP(C)CN(C=[OH+])CC#N,8.942
formyl,CP(C)CN(C=O)CC=O,CP(C)CN(C=[OH+])CC=O,9.253
H,CN(C=O)CP(C)C,CN(C=[OH+])CP(C)C,9.394
4-methylphenyl,Cc1ccc(CN(C=O)CP(C)C)cc1,Cc1ccc(CN(C=[OH+])CP(C)C)cc1,9.616
carboxymethyl,CP(C)CN(C=O)CCC(=O)O,CP(C)CN(C=[OH+])CCC(=O)O,9.633
dimethylamino,CN(C)CN(C=O)CP(C)C,CN(C)CN(C=[OH+])CP(C)C,9.697